Calculated bond strengths of CCC1CCC(C(C)(C)C)CC1 (isolated molecules, 298.15 K, from a machine-learned potential, ±2 kJ/mol):

| bond | radicals formed | bond dissociation enthalpy (kJ/mol) |
| --- | --- | --- |
| C-H | [CH2]C(C)(C)C1CCC(CC)CC1 + hydrogen atom, [H] | 424.9 |
| C-H | [CH2]CC1CCC(C(C)(C)C)CC1 + hydrogen atom, [H] | 422.0 |
| C-H | CCC1[CH]CC(C(C)(C)C)CC1 + hydrogen atom, [H] | 413.7 |
| C-H | C[CH]C1CCC(C(C)(C)C)CC1 + hydrogen atom, [H] | 412.6 |
| C-H | CCC1C[CH]C(C(C)(C)C)CC1 + hydrogen atom, [H] | 411.0 |
| C-H | CCC1CC[C](C(C)(C)C)CC1 + hydrogen atom, [H] | 407.7 |
| C-H | CC[C]1CCC(C(C)(C)C)CC1 + hydrogen atom, [H] | 407.6 |
| C-C | methyl radical, [CH3] + [CH2]C1CCC(C(C)(C)C)CC1 | 372.9 |
| C-C | ethyl radical, [CH2]C + CC(C)(C)C1CC[CH]CC1 | 367.7 |
| C-C | CCC1CCC([C](C)C)CC1 + methyl radical, [CH3] | 357.8 |
| C-C | CCC1CC[CH]CC1 + tert-butyl radical, C[C](C)C | 348.3 |